**Conformers, calculated (gas phase, atoms numbered as in the SMILES, hydrogens last, ±0.1 kcal/mol)**

**C[P@@](c1cnncc1Cl)[C@@H](CC(=O)[C@H]1CC[C@H]1S)NO**

{"conformer": "1", "shape": "C1-P2-C3-C4 13°; C1-P2-C10-C11 70°; P2-C10-C11-C12 178°; C10-C11-C12-O13 17°; C11-C12-C14-C15 98°; hydrogen bond N19-H···O13 2.28 Å", "energy_above_the_lowest_kcal_per_mol": 0.00}
{"conformer": "2", "shape": "C1-P2-C3-C4 -5°; C1-P2-C10-C11 -46°; P2-C10-C11-C12 -168°; C10-C11-C12-O13 -32°; C11-C12-C14-C15 170°; hydrogen bond O20-H···O13 1.88 Å", "energy_above_the_lowest_kcal_per_mol": 0.32}
{"conformer": "3", "shape": "C1-P2-C3-C4 20°; C1-P2-C10-C11 64°; P2-C10-C11-C12 -105°; C10-C11-C12-O13 10°; C11-C12-C14-C15 150°", "energy_above_the_lowest_kcal_per_mol": 1.48}
{"conformer": "4", "shape": "C1-P2-C3-C4 -5°; C1-P2-C10-C11 -32°; P2-C10-C11-C12 -89°; C10-C11-C12-O13 2°; C11-C12-C14-C15 168°", "energy_above_the_lowest_kcal_per_mol": 2.56}
{"conformer": "5", "shape": "C1-P2-C3-C4 -133°; C1-P2-C10-C11 63°; P2-C10-C11-C12 -175°; C10-C11-C12-O13 -5°; C11-C12-C14-C15 6°; hydrogen bond N19-H···O13 2.25 Å", "energy_above_the_lowest_kcal_per_mol": 3.99}

**C[P@@](c1coc2cncnc12)[C@@H](F)Br**

{"conformer": "1", "shape": "C1-P2-C3-C4 -129°; C1-P2-C12-F13 72°", "energy_above_the_lowest_kcal_per_mol": 0.00}
{"conformer": "2", "shape": "C1-P2-C3-C4 -23°; C1-P2-C12-F13 -48°", "energy_above_the_lowest_kcal_per_mol": 1.13}
{"conformer": "3", "shape": "C1-P2-C3-C4 163°; C1-P2-C12-F13 -176°", "energy_above_the_lowest_kcal_per_mol": 2.91}

**C[P@@](c1coc2cncnc12)[C@H](F)Br**

{"conformer": "1", "shape": "C1-P2-C3-C4 -130°; C1-P2-C12-F13 -170°", "energy_above_the_lowest_kcal_per_mol": 0.00}
{"conformer": "2", "shape": "C1-P2-C3-C4 -24°; C1-P2-C12-F13 72°", "energy_above_the_lowest_kcal_per_mol": 1.27}
{"conformer": "3", "shape": "C1-P2-C3-C4 -152°; C1-P2-C12-F13 -51°", "energy_above_the_lowest_kcal_per_mol": 1.43}
{"conformer": "4", "shape": "C1-P2-C3-C4 129°; C1-P2-C12-F13 -170°", "energy_above_the_lowest_kcal_per_mol": 2.16}
{"conformer": "5", "shape": "C1-P2-C3-C4 117°; C1-P2-C12-F13 -54°", "energy_above_the_lowest_kcal_per_mol": 2.23}